**Computed bond strengths of NS(=O)(=O)c1ccno1 (gas phase, 298.15 K, from a machine-learned potential, ±2 kJ/mol)**

bond: radicals formed | bond dissociation enthalpy (kJ/mol)
N-S: amino radical, [NH2] + O=[S](=O)c1ccno1 | 334.8
C-S: N[S](=O)=O + [c]1ccno1 | 354.7
N-H: [NH]S(=O)(=O)c1ccno1 + hydrogen atom, [H] | 453.0
C-H: NS(=O)(=O)c1[c]cno1 + hydrogen atom, [H] | 515.2
C-H: NS(=O)(=O)c1c[c]no1 + hydrogen atom, [H] | 491.7